Electron affinities of radicals (computed, isolated molecules, 298.15 K, ±0.02 eV)

{"radical": "CC1CCN(C([NH])=O)CC1", "anion": "CC1CCN(C([NH-])=O)CC1", "electron_affinity_ev": 2.606}
{"radical": "COC([NH])(O)CP(C)C", "anion": "COC([NH-])(O)CP(C)C", "electron_affinity_ev": 1.897}
{"radical": "COC(N)([O])CP(C)C", "anion": "COC(N)([O-])CP(C)C", "electron_affinity_ev": 2.761}
{"radical": "COC(=O)[C](N)C(=O)NC[N+](=O)[O-]", "anion": "COC(=O)[C-](N)C(=O)NC[N+](=O)[O-]", "electron_affinity_ev": 2.117}
{"radical": "COC(=O)C(N)C(=O)[N]C[N+](=O)[O-]", "anion": "COC(=O)C(N)C(=O)[N-]C[N+](=O)[O-]", "electron_affinity_ev": 3.938}
{"radical": "[C]#CCCBc1ccccc1", "anion": "[C-]#CCCBc1ccccc1", "electron_affinity_ev": 3.470}
{"radical": "[C]#Cc1ccc(S(C)(=O)=O)cc1C(C)=O", "anion": "[C-]#Cc1ccc(S(C)(=O)=O)cc1C(C)=O", "electron_affinity_ev": 4.074}
{"radical": "C#Cc1ccc(S([CH2])(=O)=O)cc1C(C)=O", "anion": "C#Cc1ccc(S([CH2-])(=O)=O)cc1C(C)=O", "electron_affinity_ev": 2.698}
{"radical": "C#Cc1ccc(S(C)(=O)=O)cc1C([CH2])=O", "anion": "C#Cc1ccc(S(C)(=O)=O)cc1C([CH2-])=O", "electron_affinity_ev": 2.470}
{"radical": "[CH2]S(=O)(=O)c1ncc(C(=O)O)cn1", "anion": "[CH2-]S(=O)(=O)c1ncc(C(=O)O)cn1", "electron_affinity_ev": 2.564}
{"radical": "CS(=O)(=O)c1ncc(C([O])=O)cn1", "anion": "CS(=O)(=O)c1ncc(C(=O)[O-])cn1", "electron_affinity_ev": 4.530}
{"radical": "N#CC1=N[N]C(Cc2ccccc2)=C1", "anion": "N#Cc1cc(Cc2ccccc2)[n-]n1", "electron_affinity_ev": 3.802}
{"radical": "[C]#CCC(=O)Nc1cccc(F)c1", "anion": "[C-]#CCC(=O)Nc1cccc(F)c1", "electron_affinity_ev": 3.792}
{"radical": "C#C[CH]C(=O)Nc1cccc(F)c1", "anion": "C#C[CH-]C(=O)Nc1cccc(F)c1", "electron_affinity_ev": 2.387}
{"radical": "C#CCC(=O)[N]c1cccc(F)c1", "anion": "C#CCC(=O)[N-]c1cccc(F)c1", "electron_affinity_ev": 3.060}